Relaxed molecules: calculated positions (Å); atoms in the order of the SMILES, hydrogens last

**[SiH3]CO[SiH2]Cl**

atom x y z
Si1 0.381 -2.015 -0.613
C2 -0.171 -0.216 -0.588
O3 0.308 0.377 0.630
Si4 -0.023 1.915 1.028
Cl5 -2.046 2.187 1.193
H6 -0.093 -2.634 -1.868
H7 1.852 -2.079 -0.553
H8 -0.199 -2.721 0.541
H9 -1.261 -0.148 -0.632
H10 0.225 0.327 -1.452
H11 0.430 2.846 -0.016
H12 0.597 2.162 2.328

Angles: Si1–C2–O3 108°, C2–O3–Si4 122°, O3–Si4–Cl5 110°

**N#Cc1ccc(C/C(O)=C\c2ccco2)cc1**

atom x y z
N1 -4.704 -3.872 -0.216
C2 -3.905 -3.080 0.059
C3 -2.916 -2.097 0.397
C4 -2.482 -1.186 -0.566
C5 -1.528 -0.236 -0.230
C6 -1.002 -0.177 1.060
C7 0.057 0.842 1.406
C8 1.429 0.258 1.274
O9 1.707 -0.536 2.351
C10 2.305 0.418 0.268
C11 2.167 1.182 -0.949
C12 3.063 1.384 -1.958
C13 2.409 2.204 -2.929
C14 1.167 2.439 -2.446
O15 0.998 1.824 -1.239
C16 -1.443 -1.096 2.014
C17 -2.394 -2.051 1.691
H18 -2.890 -1.228 -1.564
H19 -1.182 0.467 -0.975
H20 -0.036 1.711 0.763
H21 -0.065 1.158 2.442
H22 2.556 -0.967 2.221
H23 3.259 -0.092 0.345
H24 4.065 0.995 -1.996
H25 2.808 2.566 -3.860
H26 0.324 2.996 -2.808
H27 -1.032 -1.062 3.013
H28 -2.735 -2.761 2.431

Angles: N1–C2–C3 180°, C2–C3–C4 120°, C2–C3–C17 120°, C4–C3–C17 120°, C3–C4–C5 120°, C4–C5–C6 121°, C5–C6–C7 120°, C5–C6–C16 119°, C7–C6–C16 121°, C6–C7–C8 111°, C7–C8–O9 110°, C7–C8–C10 128°, O9–C8–C10 122°, C8–C10–C11 129°, C10–C11–C12 130°, C10–C11–O15 121°, C12–C11–O15 110°, C11–C12–C13 107°, C12–C13–C14 106°, C13–C14–O15 111°, C11–O15–C14 107°, C6–C16–C17 121°, C3–C17–C16 120°